## Geometry and vibrations of CSc1cccc([Si](C)(C)CCO)c1, C11H18OSSi (computed, isolated molecules, Å, at the energy minimum)

Frequencies (harmonic, cm-1): 10, 32, 41, 73, 89, 113, 151, 161, 167, 175, 181, 193, 208, 219, 248, 261, 262, 294, 355, 391, 425, 427, 466, 532, 624, 672, 685, 698, 706, 710, 743, 764, 788, 790, 823, 846, 866, 900, 914, 953, 975, 987, 990, 992, 1011, 1088, 1111, 1122, 1152, 1163, 1197, 1221, 1282, 1288, 1290, 1298, 1319, 1345, 1360, 1414, 1440, 1451, 1460, 1462, 1468, 1476, 1477, 1495, 1506, 1533, 1603, 1623, 3006, 3022, 3025, 3030, 3045, 3045, 3073, 3106, 3108, 3112, 3134, 3135, 3136, 3148, 3174, 3190, 3210, 3854
Zero-point energy: 694.5 kJ/mol
Entropy at 298.15 K (vibrations below 60 cm^-1 counted as 60): 563.1 J/(mol K)
Rotational constants (GHz): 0.873, 0.288, 0.285

32
CSc1cccc([Si](C)(C)CCO)c1 C11H18OSSi
C -1.7189 -4.6296 1.2313
S -0.2399 -3.7154 0.7860
C -0.8073 -2.0496 0.7578
C -2.1299 -1.6654 0.9717
C -2.4734 -0.3174 0.9134
C -1.5133 0.6487 0.6439
C -0.1759 0.2873 0.4338
Si 1.1531 1.5545 0.0497
C 0.4371 3.2733 0.1028
C 2.5191 1.4074 1.3183
C 1.8796 1.1407 -1.6395
C 0.8478 0.7375 -2.6739
O -0.1158 1.7869 -2.7565
C 0.1541 -1.0680 0.4957
H -1.4144 -5.6720 1.2830
H -2.4945 -4.5246 0.4762
H -2.0946 -4.3202 2.2039
H -2.8938 -2.3989 1.1818
H -3.5021 -0.0273 1.0792
H -1.8056 1.6893 0.5951
H -0.3486 3.3889 -0.6419
H 0.0314 3.5038 1.0893
H 1.2144 4.0075 -0.1156
H 2.9147 0.3919 1.3659
H 3.3468 2.0768 1.0765
H 2.1553 1.6697 2.3125
H 2.5955 0.3220 -1.5204
H 2.4481 2.0012 -2.0041
H 1.3118 0.5781 -3.6511
H 0.3628 -0.1938 -2.3684
H -0.8243 1.5006 -3.3348
H 1.1809 -1.3840 0.3385